Calculated positions (Å), relaxed positions (Å), forces (eV/Å, ±0.009) and work on the way back, half of force times distance (eV), a distorted molecule. Atoms in the order of the SMILES, hydrogens last

**N#C[C@@H](CB(O)O)C(F)(F)F**

atom x y z x0 y0 z0 Fx Fy Fz work
N1 2.59 -2.22 -0.32 2.63 -2.29 -0.28 13.04 -9.59 -5.12 0.49
C2 1.78 -1.64 0.02 1.76 -1.59 0.02 -12.64 9.38 4.86 0.36
C3 0.74 -0.66 0.29 0.68 -0.67 0.37 -2.51 -0.69 3.73 0.23
C4 0.40 0.24 -0.86 0.38 0.32 -0.76 -0.41 3.59 4.91 0.39
B5 -0.41 1.61 -0.19 -0.45 1.58 -0.29 -2.58 -2.69 -8.84 0.53
O6 -1.39 2.31 -1.03 -1.39 2.20 -1.06 1.02 -3.11 -1.41 0.19
O7 -0.16 2.07 0.93 -0.16 2.10 0.93 0.77 3.45 6.25 0.05
C8 -0.60 -1.41 0.79 -0.56 -1.47 0.74 3.12 -3.51 -2.03 0.22
F9 -1.57 -0.64 1.06 -1.57 -0.66 1.05 -1.66 1.77 0.57 -0.02
F10 -0.96 -2.24 -0.24 -0.97 -2.24 -0.27 -0.29 0.54 0.33 0.00
F11 -0.43 -2.27 1.83 -0.34 -2.26 1.79 0.29 1.27 -0.54 0.03
H12 0.94 -0.15 1.29 0.97 -0.12 1.27 0.56 -0.08 -1.67 0.02
H13 -0.16 -0.21 -1.57 -0.08 -0.22 -1.60 -1.41 -1.51 -2.56 -0.01
H14 1.30 0.70 -1.16 1.34 0.69 -1.14 1.31 0.34 -1.18 0.01
H15 -1.57 1.75 -1.90 -1.56 1.77 -1.90 0.66 1.95 2.91 0.02
H16 -0.68 2.88 1.14 -0.68 2.87 1.14 0.73 -1.13 -0.20 0.01

Sum of the work: 2.53 eV. Energy above the relaxed shape: 2.53 eV